**Isomers of C14H17N3O5S (computed, isolated molecules, 298.15 K, from a machine-learned potential, ±4 kJ/mol)**

isomer	enthalpy above the lowest of these (kJ/mol)
COC(=O)[C@@]1(NC(=O)c2conn2)SCC[C@@H]2CC[C@@]21C(C)=O	36.3
CCc1cc(OCS(C)(=O)=O)c2nc(OC)nnc2c1C(C)=O	29.7
CC[C@@H]1OCOc2c(OCn3ncnc3S(C)(=O)=O)cccc21	5.4
CO[C@H]1C[C@@](S)(OCc2cc(C#N)n([C@@H](O)C(=O)NC=O)c2)C1	0.0